# Reaction enthalpies from bond strengths (calculated, isolated molecules, 298.15 K, bond dissociation enthalpies in kJ/mol, machine-learned potential, ±1.8 kJ/mol)

Brc1ccno1 + O (water) -> Oc1cc(Br)on1 + [H][H] (hydrogen): ΔH 58.7 kJ/mol
  broken: C-H in Brc1ccno1 488.3, O-H in O (water) 496.4
  formed: C-O in Oc1cc(Br)on1 490.6, H-H in [H][H] (hydrogen) 435.4